Computed conformers (isolated molecules, atoms numbered as in the SMILES, hydrogens last, ±0.1 kcal/mol)

Nc1ccc(/C=C/C=C/C(F)(F)F)cc1

| conformer | shape | energy above the lowest (kcal/mol) |
| --- | --- | --- |
| 1 | H16-N1-C2-C3 -158°; C4-C5-C6-C7 0°; C6-C7-C8-C9 180°; C8-C9-C10-F11 120° | 0.00 |
| 2 | H16-N1-C2-C3 -26°; C4-C5-C6-C7 10°; C6-C7-C8-C9 29°; C8-C9-C10-F11 120° | 3.21 |

Nc1ccc(/C=C/C=C\C(F)(F)F)cc1

| conformer | shape | energy above the lowest (kcal/mol) |
| --- | --- | --- |
| 1 | H16-N1-C2-C3 -26°; C4-C5-C6-C7 -1°; C6-C7-C8-C9 -180°; C8-C9-C10-F11 133° | 0.00 |
| 2 | H16-N1-C2-C3 27°; C4-C5-C6-C7 8°; C6-C7-C8-C9 37°; C8-C9-C10-F11 157° | 4.20 |
| 3 | H16-N1-C2-C3 -157°; C4-C5-C6-C7 173°; C6-C7-C8-C9 -37°; C8-C9-C10-F11 84° | 4.25 |

FCCC=C=Cc1ccc(F)cc1

| conformer | shape | energy above the lowest (kcal/mol) |
| --- | --- | --- |
| 1 | F1-C2-C3-C4 -62°; C2-C3-C4-C5 -118°; C5-C6-C7-C8 4° | 0.00 |
| 2 | F1-C2-C3-C4 -62°; C2-C3-C4-C5 -121°; C5-C6-C7-C8 179° | 0.03 |
| 3 | F1-C2-C3-C4 176°; C2-C3-C4-C5 110°; C5-C6-C7-C8 178° | 0.33 |
| 4 | F1-C2-C3-C4 -176°; C2-C3-C4-C5 -105°; C5-C6-C7-C8 2° | 0.33 |

CC(C)[C@@H](CC=O)CN(C)C

| conformer | shape | energy above the lowest (kcal/mol) |
| --- | --- | --- |
| 1 | C1-C2-C4-C5 173°; C2-C4-C5-C6 -159°; C4-C5-C6-O7 55°; C2-C4-C8-N9 -179°; C4-C8-N9-C10 161° | 0.00 |
| 2 | C1-C2-C4-C5 67°; C2-C4-C5-C6 -171°; C4-C5-C6-O7 -138°; C2-C4-C8-N9 169°; C4-C8-N9-C10 150° | 0.63 |
| 3 | C1-C2-C4-C5 -76°; C2-C4-C5-C6 -75°; C4-C5-C6-O7 -6°; C2-C4-C8-N9 174°; C4-C8-N9-C10 169° | 0.82 |
| 4 | C1-C2-C4-C5 -71°; C2-C4-C5-C6 -66°; C4-C5-C6-O7 127°; C2-C4-C8-N9 172°; C4-C8-N9-C10 -74° | 1.54 |
| 5 | C1-C2-C4-C5 53°; C2-C4-C5-C6 61°; C4-C5-C6-O7 -111°; C2-C4-C8-N9 -168°; C4-C8-N9-C10 -68° | 1.70 |

Cc1cc(B(O)O)no1

| conformer | shape | energy above the lowest (kcal/mol) |
| --- | --- | --- |
| 1 | C3-C4-B5-O6 -1°; C4-B5-O6-H14 180°; C4-B5-O7-H15 0° | 0.00 |
| 2 | C3-C4-B5-O6 -1°; C4-B5-O6-H14 0°; C4-B5-O7-H15 0° | 3.03 |
| 3 | C3-C4-B5-O6 -1°; C4-B5-O6-H14 0°; C4-B5-O7-H15 180° | 5.24 |

C[C@]1(C(F)F)[C@H](COC(=O)O)NCCC[C@@H]1N

| conformer | shape | energy above the lowest (kcal/mol) |
| --- | --- | --- |
| 1 | C1-C2-C3-F4 68°; C2-C6-C7-O8 178°; C6-C7-O8-C9 179°; C7-O8-C9-O10 1°; O8-C9-O11-H25 -180° | 0.00 |
| 2 | C1-C2-C3-F4 -58°; C2-C6-C7-O8 -178°; C6-C7-O8-C9 176°; C7-O8-C9-O10 0°; O8-C9-O11-H25 180° | 0.19 |
| 3 | C1-C2-C3-F4 -63°; C2-C6-C7-O8 -75°; C6-C7-O8-C9 -150°; C7-O8-C9-O10 -2°; O8-C9-O11-H25 180° | 1.05 |
| 4 | C1-C2-C3-F4 -171°; C2-C6-C7-O8 79°; C6-C7-O8-C9 75°; C7-O8-C9-O10 7°; O8-C9-O11-H25 5° | 1.05 |
| 5 | C1-C2-C3-F4 -55°; C2-C6-C7-O8 -69°; C6-C7-O8-C9 175°; C7-O8-C9-O10 2°; O8-C9-O11-H25 180° | 1.47 |